Computed conformers (gas phase, atoms numbered as in the SMILES, hydrogens last, machine-learned potential, ±0.4 kJ/mol):

**C/C(=C(\CO)c1ncsn1)[C@@]1(C=O)CSCN[C@H]1B(O)O**

conformer: shape, relative energy (kJ/mol)
- 1: C2-C3-C4-O5 120°; C3-C4-O5-H27 72°; C2-C3-C6-N7 -17°; C1-C2-C11-C12 151°; C2-C11-C12-O13 -49°; hydrogen bond O5-H···N10 2.26 Å; hydrogen bond N17-H···O21 2.27 Å; hydrogen bond O20-H···O13 1.85 Å, 0.0
- 2: C2-C3-C4-O5 113°; C3-C4-O5-H27 71°; C2-C3-C6-N7 -4°; C1-C2-C11-C12 137°; C2-C11-C12-O13 -38°; C2 on C11 axial; C12 on C11 equatorial; B19 on C18 equatorial; hydrogen bond O5-H···N10 2.22 Å, 39.6
- 3: C2-C3-C4-O5 124°; C3-C4-O5-H27 -50°; C2-C3-C6-N7 -71°; C1-C2-C11-C12 150°; C2-C11-C12-O13 130°; hydrogen bond O20-H···N17 2.11 Å, 41.6
- 4: C2-C3-C4-O5 80°; C3-C4-O5-H27 168°; C2-C3-C6-N7 90°; C1-C2-C11-C12 3°; C2-C11-C12-O13 90°; hydrogen bond O21-H···N10 1.86 Å, 42.6
- 5: C2-C3-C4-O5 118°; C3-C4-O5-H27 -46°; C2-C3-C6-N7 112°; C1-C2-C11-C12 149°; C2-C11-C12-O13 127°; hydrogen bond N17-H···O21 2.24 Å, 49.5

**C/C(=C(\Cl)C=O)c1ccc(N(C)C)cc1**

- 1: C2-C3-C5-O6 175°; C1-C2-C7-C8 125°; C9-C10-N11-C12 16°, 0.0
- 2: C2-C3-C5-O6 -174°; C1-C2-C7-C8 53°; C9-C10-N11-C12 -165°, 0.0
- 3: C2-C3-C5-O6 -180°; C1-C2-C7-C8 -89°; C9-C10-N11-C12 -164°, 3.8
- 4: C2-C3-C5-O6 -1°; C1-C2-C7-C8 88°; C9-C10-N11-C12 -163°, 17.9